**Calculated bond dissociation enthalpy by substituent (gas phase, 298.15 K, from a machine-learned potential, ±2 kJ/mol)**

{"substituent": "4-methoxyphenyl", "molecule": "CC#Cc1cccc(-c2ccc(OC)cc2)c1", "product": "CC#Cc1c[c]cc(-c2ccc(OC)cc2)c1 + [H]", "bond_dissociation_enthalpy_kj_per_mol": 471}
{"substituent": "4-cyanophenyl", "molecule": "CC#Cc1cccc(-c2ccc(C#N)cc2)c1", "product": "CC#Cc1c[c]cc(-c2ccc(C#N)cc2)c1 + [H]", "bond_dissociation_enthalpy_kj_per_mol": 473}
{"substituent": "formyl", "molecule": "CC#Cc1cccc(C=O)c1", "product": "CC#Cc1c[c]cc(C=O)c1 + [H]", "bond_dissociation_enthalpy_kj_per_mol": 472}
{"substituent": "vinyl", "molecule": "C=Cc1cccc(C#CC)c1", "product": "C=Cc1c[c]cc(C#CC)c1 + [H]", "bond_dissociation_enthalpy_kj_per_mol": 471}
{"substituent": "acetamido", "molecule": "CC#Cc1cccc(NC(C)=O)c1", "product": "CC#Cc1c[c]cc(NC(C)=O)c1 + [H]", "bond_dissociation_enthalpy_kj_per_mol": 471}
{"substituent": "H", "molecule": "propynylbenzene (CC#Cc1ccccc1)", "product": "CC#Cc1c[c]ccc1 + [H]", "bond_dissociation_enthalpy_kj_per_mol": 471}

{"substituent": "cyanomethyl", "molecule": "N#CCCC(=N)OCC(=O)O", "product": "N#CCCC(=N)[O] + [CH2]C(=O)O", "bond_dissociation_enthalpy_kj_per_mol": 320}
{"substituent": "methoxymethyl", "molecule": "COCCC(=N)OCC(=O)O", "product": "COCCC(=N)[O] + [CH2]C(=O)O", "bond_dissociation_enthalpy_kj_per_mol": 318}
{"substituent": "chloro", "molecule": "N=C(CCl)OCC(=O)O", "product": "N=C([O])CCl + [CH2]C(=O)O", "bond_dissociation_enthalpy_kj_per_mol": 319}
{"substituent": "allyl", "molecule": "C=CCCC(=N)OCC(=O)O", "product": "C=CCCC(=N)[O] + [CH2]C(=O)O", "bond_dissociation_enthalpy_kj_per_mol": 310}
{"substituent": "H", "molecule": "CC(=N)OCC(=O)O", "product": "CC(=N)[O] + [CH2]C(=O)O", "bond_dissociation_enthalpy_kj_per_mol": 310}
{"substituent": "cyclobutyl", "molecule": "N=C(CC1CCC1)OCC(=O)O", "product": "N=C([O])CC1CCC1 + [CH2]C(=O)O", "bond_dissociation_enthalpy_kj_per_mol": 311}